## Electron affinities of radicals, computed (isolated molecules, 298.15 K, machine-learned potential, ±0.5 kcal/mol)

radical	anion	electron affinity (kcal/mol)
[C]#CCCC(=S)OCO	[C-]#CCCC(=S)OCO	74.8